Computed forces (±0.009 eV/Å), one bond to hydrogen stretched or pressed. Atoms in the order of the SMILES, hydrogens last

molecule            bond    relaxed length (Å)  length (Å)  force on H, away from its neighbour (eV/Å)  energy above the relaxed shape (eV)
COCOCOC[Si](C)(C)C  C5–H18  1.09                1.41        -4.30                                       0.96